**Calculated conformers of COC(=O)C(=O)CC(=O)[SiH3] (gas phase, atoms numbered as in the SMILES, hydrogens last, from a machine-learned potential, ±0.1 kcal/mol)**

{"conformer": "1", "shape": "C1-O2-C3-O4 0°; O2-C3-C5-O6 8°; C3-C5-C7-C8 176°; C5-C7-C8-O9 -131°", "energy_above_the_lowest_kcal_per_mol": 0.00}
{"conformer": "2", "shape": "C1-O2-C3-O4 -1°; O2-C3-C5-O6 18°; C3-C5-C7-C8 64°; C5-C7-C8-O9 11°", "energy_above_the_lowest_kcal_per_mol": 0.02}
{"conformer": "3", "shape": "C1-O2-C3-O4 2°; O2-C3-C5-O6 -163°; C3-C5-C7-C8 63°; C5-C7-C8-O9 5°", "energy_above_the_lowest_kcal_per_mol": 1.63}
{"conformer": "4", "shape": "C1-O2-C3-O4 3°; O2-C3-C5-O6 -159°; C3-C5-C7-C8 62°; C5-C7-C8-O9 -1°", "energy_above_the_lowest_kcal_per_mol": 1.73}
{"conformer": "5", "shape": "C1-O2-C3-O4 -1°; O2-C3-C5-O6 27°; C3-C5-C7-C8 90°; C5-C7-C8-O9 -88°", "energy_above_the_lowest_kcal_per_mol": 2.02}